**Reaction enthalpies from bond strengths, calculated (isolated molecules, 298.15 K, bond dissociation enthalpies in kJ/mol, machine-learned potential, ±2 kJ/mol)**

C1=C(C2CC2)C1 + ammonia, N -> NC1=CC1 + cyclopropane, C1CC1
Broken: C-C in C1=C(C2CC2)C1 463, N-H in ammonia, N 449
Formed: C-N in NC1=CC1 429, C-H in cyclopropane, C1CC1 455
ΔH = 912 - 884 = 28 kJ/mol

C=Cc1ccc(OC)s1 + water, O -> COc1ccc(O)s1 + ethylene, C=C
Broken: C-C in C=Cc1ccc(OC)s1 513, O-H in water, O 496
Formed: C-O in COc1ccc(O)s1 459, C-H in ethylene, C=C 462
ΔH = 1009 - 921 = 88 kJ/mol

CC(=O)N(C)CC(C)C + chloromethane, CCl -> methane, C + CC(=O)N(C)C(Cl)C(C)C
Broken: H-C in CC(=O)N(C)CC(C)C 391, C-Cl in chloromethane, CCl 350
Formed: H-C in methane, C 438, C-Cl in CC(=O)N(C)C(Cl)C(C)C 335
ΔH = 741 - 773 = -32 kJ/mol

CCC(N=O)[N+](=O)[O-] + ammonia, N -> CCC(N)N=O + O=[NH+][O-]
Broken: C-N in CCC(N=O)[N+](=O)[O-] 112, N-H in ammonia, N 449
Formed: C-N in CCC(N)N=O 252, N-H in O=[NH+][O-] 294
ΔH = 561 - 546 = 15 kJ/mol

O=CC1CNCCO1 + methane, C -> acetaldehyde, CC=O + C1COCCN1
Broken: C-C in O=CC1CNCCO1 338, C-H in methane, C 438
Formed: C-C in acetaldehyde, CC=O 353, C-H in C1COCCN1 404
ΔH = 776 - 757 = 19 kJ/mol